**Calculated electron affinities of radicals (isolated molecules, 298.15 K, ±0.5 kcal/mol)**

radical: anion | electron affinity (kcal/mol)
[NH]CC1CCN(N)CC1: [NH-]CC1CCN(N)CC1 | 19.7
[NH]N1CCC(CN)CC1: [NH-]N1CCC(CN)CC1 | 5.0
[NH]CC1CCN(O)CC1: [NH-]CC1CCN(O)CC1 | 20.0
NCC1CCN([O])CC1: NCC1CCN([O-])CC1 | 15.1
[NH]CC1CCN(S)CC1: [NH-]CC1CCN(S)CC1 | 21.7
NCC1CCN([S])CC1: NCC1CCN([S-])CC1 | 32.1
[NH]CC1CCNCC1: [NH-]CC1CCNCC1 | 18.9
NCC1CC[N]CC1: NCC1CC[N-]CC1 | 21.0
[NH]CN1CCC(N)CC1: [NH-]CN1CCC(N)CC1 | 25.3
[NH]C1CCN(CN)CC1: [NH-]C1CCN(CN)CC1 | 23.4
[NH]CN1CCC(O)CC1: [NH-]CN1CCC(O)CC1 | 27.2
NCN1CCC([O])CC1: NCN1CCC([O-])CC1 | 47.4